# Computed enthalpies of isomers (isolated molecules, 298.15 K)

## C7H16N2O (±1.9 kJ/mol)

isomer: enthalpy above the lowest of these (kJ/mol)
CCNC(=O)NC(C)(C)C: 0.0
NC[C@@H]1CCC[C@H](CN)O1: 107.6
CN(C)[C@@H]1CCC[C@H](N)O1: 122.4

## C4H7BF2O2 (±1.7 kJ/mol)

C/C(=C/B(O)O)C(F)F: 0.0
C/C(=C/C(F)F)B(O)O: 6.3
OB(O)C/C=C/C(F)F: 6.6
OB(O)[C@@H]1C[C@H]1C(F)F: 23.4
CC(=O)OBCC(F)F: 130.6
O=C(O)CBCC(F)F: 231.6
COC(=O)CBC(F)F: 324.9

## C10H8N2O3 (±3 kJ/mol)

COC(=O)c1nc2ccc(C=O)cc2[nH]1: 0.0
COc1nnc2ccccc2c1C(=O)O: 107.7
N#Cc1ccc(/C=N/OC(=O)CO)cc1: 210.4
N#Cc1ccc(C[C@@H](N=O)C(=O)O)cc1: 230.2
C=C[C@@H](N=C=O)c1ccc([N+](=O)[O-])cc1: 353.6
C#CCC(=O)Nc1cccc([N+](=O)[O-])c1: 412.9
C#C[C@@H](NC(=O)c1ccccc1)[N+](=O)[O-]: 436.4
C#C/C(Cc1ccc([N+](=O)[O-])cc1)=N\O: 607.3

## C20H24BrN (±1.3 kJ/mol)

Brc1ccc2cc(CNC3C[C@@H]4CCCC[C@H]4C3)ccc2c1: 0.0
Brc1ccc2cc(CN[C@H]3C[C@H]4CCCC[C@H]4C3)ccc2c1: 3.0
Brc1ccc2cc(CN[C@@H]3C[C@H]4CCCC[C@H]4C3)ccc2c1: 4.1

## C6H10N5O3P (±1 kJ/mol)

COC(=O)[C@@H](/C=N\O)[P@@](C)n1ncnn1: 0.0
COC(=O)[C@@H](/C=N\O)[P@](C)n1ncnn1: 3.3
COC(=O)[C@@H](/C=N/O)[P@@](C)n1ncnn1: 3.4
COC(=O)[C@@H](/C=N/O)[P@](C)n1ncnn1: 5.4

## C9H16OS (±0.9 kJ/mol)

O[C@@]12CCCC[C@H]1CCCS2: 0.0
O[C@@]12CCCC[C@@H]1CCCS2: 18.0

## C8H12N4O (±1 kJ/mol)

C1CO[C@@H]2c3nn[nH]c3NC[C@@H]2C1: 0.0
C1CO[C@@H]2c3nn[nH]c3NC[C@H]2C1: 8.7

## C7H12O2 (±1.7 kJ/mol)

CC(C)C1(C(=O)O)CC1: 0.0
C1CO[C@@H]2OCC[C@@H]2C1: 42.0